Tautomeric equilibria, computed (gas phase, 298.15 K, ±2 kJ/mol):

tautomer A	tautomer B	ΔH (A to B) (kJ/mol)	ΔG (A to B) (kJ/mol)	B at equilibrium (%)
CC(O)=CC(=O)CCCl	C=C(O)CC(=O)CCCl	60	60	<1
CC(O)=CC(=O)CCCl	CC(O)=CC(O)=CCCl	67	68	<1
CC(O)=CC(=O)CCCl	C=C(O)C=C(O)CCCl	78	79	<1
CC(O)=CC(=O)CCCl	CC(=O)CC(O)=CCCl	49	48	<1
COC(=O)c1nc(C(F)(F)F)c[nH]1	COC(O)=C1N=CC(C(F)(F)F)=N1	98	100	<1
COC(=O)c1nc(C(F)(F)F)c[nH]1	COC(=O)c1ncc(C(F)(F)F)[nH]1	12	12	<1
COC(=O)c1nc(C(F)(F)F)c[nH]1	COC(=O)C1N=CC(C(F)(F)F)=N1	108	106	<1
COC(=O)C1C=CC(CF)C=C1	COC(O)=C1C=CC(CF)C=C1	71	70	<1
Nc1ccc(Cc2ccccc2)o1	N=C1CC=C(Cc2ccccc2)O1	7	8	3